## Vibrations (calculated, isolated molecules, harmonic)

### C[C@@H]1C[C@H]2[C@@H](S[C@H](Sc3nn[nH]n3)[C@H](OC(F)(F)F)[C@H]2Cl)S1, C10H12ClF3N4OS3

Harmonic vibrations (cm^-1): 21, 33, 36, 40, 44, 58, 75, 109, 111, 137, 152, 171, 177, 206, 228, 250, 258, 271, 290, 314, 337, 369, 400, 421, 448, 482, 493, 506, 548, 551, 589, 608, 629, 642, 657, 706, 722, 734, 743, 750, 801, 828, 884, 907, 911, 931, 957, 979, 1017, 1027, 1054, 1061, 1082, 1108, 1122, 1135, 1151, 1157, 1174, 1178, 1191, 1202, 1230, 1239, 1246, 1256, 1267, 1283, 1291, 1298, 1305, 1310, 1316, 1360, 1380, 1382, 1394, 1408, 1416, 1417, 1491, 1496, 1500, 1505, 3030, 3034, 3040, 3056, 3067, 3083, 3089, 3096, 3111, 3119, 3126, 3659
Zero-point energy: 625 kJ/mol
Entropy at 298.15 K (vibrations below 60 cm^-1 counted as 60): 638.6 J/(mol K)
Rotational constants (GHz): 0.236, 0.165, 0.118

### CC(C)[C@]1(N[C@@H]2CCC[C@H]3[C@@H](C[C@@H]3C)[C@H]2CCO)C[C@](O)(F)C1, C19H34FNO2

Harmonic vibrations (cm^-1): 21, 46, 56, 65, 72, 80, 95, 105, 159, 165, 166, 183, 205, 210, 224, 230, 233, 257, 269, 282, 298, 302, 326, 344, 352, 368, 386, 397, 408, 428, 443, 446, 459, 473, 482, 488, 528, 549, 571, 600, 630, 669, 726, 748, 786, 805, 820, 841, 859, 872, 883, 890, 899, 911, 913, 930, 932, 940, 945, 967, 969, 980, 988, 996, 1020, 1030, 1043, 1054, 1070, 1080, 1094, 1097, 1104, 1121, 1122, 1136, 1143, 1148, 1163, 1171, 1172, 1181, 1190, 1195, 1221, 1226, 1238, 1243, 1248, 1254, 1255, 1268, 1279, 1283, 1303, 1308, 1312, 1328, 1335, 1348, 1349, 1356, 1372, 1380, 1386, 1387, 1390, 1396, 1401, 1409, 1409, 1411, 1413, 1428, 1430, 1454, 1471, 1481, 1488, 1495, 1496, 1498, 1502, 1502, 1503, 1505, 1509, 1512, 1518, 1521, 1545, 2964, 2968, 3002, 3006, 3009, 3011, 3019, 3025, 3026, 3036, 3036, 3038, 3039, 3051, 3056, 3061, 3065, 3075, 3081, 3082, 3088, 3100, 3102, 3104, 3112, 3115, 3119, 3122, 3136, 3157, 3158, 3475, 3500, 3804
Zero-point energy: 1352 kJ/mol
Entropy at 298.15 K (vibrations below 60 cm^-1 counted as 60): 666.5 J/(mol K)
Rotational constants (GHz): 0.427, 0.149, 0.139

### C[C@@H]1C[C@@H]2C[C@@H](C(C)(C)C)C[C@@H]2C[C@H]1Br, C14H25Br

Harmonic vibrations (cm^-1): 32, 58, 76, 110, 156, 182, 194, 211, 224, 232, 253, 259, 277, 306, 316, 332, 348, 379, 383, 406, 446, 464, 474, 504, 595, 620, 633, 733, 764, 817, 841, 857, 887, 907, 933, 947, 948, 954, 959, 971, 996, 1006, 1022, 1033, 1046, 1064, 1071, 1087, 1112, 1134, 1148, 1160, 1164, 1200, 1215, 1235, 1245, 1255, 1267, 1276, 1295, 1296, 1314, 1318, 1327, 1342, 1356, 1359, 1365, 1380, 1395, 1398, 1402, 1403, 1410, 1416, 1430, 1482, 1488, 1490, 1491, 1492, 1498, 1502, 1506, 1509, 1514, 1519, 1524, 3008, 3015, 3016, 3020, 3022, 3025, 3031, 3032, 3034, 3038, 3047, 3053, 3064, 3077, 3090, 3092, 3094, 3096, 3100, 3102, 3103, 3106, 3109, 3113, 3133
Zero-point energy: 960 kJ/mol
Entropy at 298.15 K (vibrations below 60 cm^-1 counted as 60): 528.0 J/(mol K)
Rotational constants (GHz): 1.081, 0.192, 0.180

### C[C@@H]1C[C@@H]2C[C@@H](C(C)(C)C)C[C@H]2C[C@H]1Br, C14H25Br

Harmonic vibrations (cm^-1): 30, 54, 86, 123, 139, 168, 204, 214, 228, 249, 252, 264, 274, 298, 306, 329, 342, 364, 382, 403, 436, 468, 495, 511, 528, 582, 642, 721, 739, 797, 842, 854, 894, 928, 941, 948, 948, 958, 960, 987, 1010, 1019, 1027, 1045, 1058, 1081, 1088, 1108, 1121, 1136, 1141, 1154, 1176, 1190, 1192, 1238, 1242, 1260, 1272, 1284, 1290, 1298, 1308, 1317, 1328, 1338, 1345, 1358, 1369, 1378, 1395, 1401, 1402, 1408, 1410, 1416, 1430, 1483, 1489, 1490, 1491, 1493, 1498, 1502, 1506, 1510, 1514, 1518, 1524, 2972, 2985, 3004, 3017, 3021, 3023, 3026, 3031, 3032, 3032, 3039, 3044, 3063, 3071, 3092, 3095, 3096, 3096, 3100, 3103, 3103, 3107, 3110, 3112, 3134
Zero-point energy: 960 kJ/mol
Entropy at 298.15 K (vibrations below 60 cm^-1 counted as 60): 528.3 J/(mol K)
Rotational constants (GHz): 1.108, 0.183, 0.167

### C[C@@H]1C[C@@H]2C[C@H](C(C)(C)C)C[C@@H]2C[C@H]1Br, C14H25Br

Harmonic vibrations (cm^-1): 25, 52, 64, 74, 153, 156, 192, 222, 242, 243, 255, 270, 281, 294, 310, 343, 366, 375, 385, 405, 433, 473, 510, 515, 555, 572, 636, 672, 768, 792, 859, 868, 882, 904, 926, 948, 950, 958, 976, 980, 999, 1027, 1031, 1040, 1045, 1080, 1087, 1093, 1125, 1130, 1140, 1158, 1183, 1198, 1215, 1232, 1253, 1260, 1269, 1278, 1283, 1300, 1306, 1318, 1329, 1342, 1352, 1357, 1371, 1386, 1392, 1399, 1400, 1401, 1404, 1414, 1429, 1480, 1486, 1492, 1492, 1493, 1500, 1504, 1508, 1509, 1514, 1514, 1525, 2985, 3007, 3016, 3017, 3022, 3024, 3026, 3028, 3030, 3037, 3037, 3053, 3070, 3090, 3091, 3092, 3094, 3097, 3100, 3103, 3104, 3106, 3108, 3113, 3116
Zero-point energy: 960 kJ/mol
Entropy at 298.15 K (vibrations below 60 cm^-1 counted as 60): 532.9 J/(mol K)
Rotational constants (GHz): 1.011, 0.197, 0.176

### C[C@@H]1C[C@@H]2C[C@@](C)(CC(C)(C)c3ncns3)[C@@H]2C1, C15H24N2S

Harmonic vibrations (cm^-1): 33, 52, 62, 74, 92, 130, 181, 192, 214, 237, 243, 265, 275, 281, 307, 310, 328, 328, 361, 377, 398, 411, 421, 477, 490, 520, 571, 586, 624, 687, 694, 721, 752, 787, 824, 845, 851, 875, 888, 895, 911, 925, 929, 939, 951, 954, 961, 985, 1010, 1029, 1038, 1051, 1062, 1082, 1099, 1117, 1135, 1166, 1171, 1175, 1195, 1205, 1218, 1239, 1252, 1266, 1269, 1279, 1283, 1297, 1302, 1306, 1338, 1350, 1354, 1362, 1370, 1387, 1397, 1413, 1415, 1419, 1430, 1476, 1485, 1490, 1491, 1493, 1497, 1502, 1505, 1509, 1511, 1513, 1514, 1533, 3007, 3012, 3024, 3027, 3030, 3032, 3033, 3041, 3044, 3064, 3067, 3075, 3088, 3092, 3099, 3102, 3103, 3106, 3106, 3110, 3112, 3125, 3126, 3226
Zero-point energy: 969 kJ/mol
Entropy at 298.15 K (vibrations below 60 cm^-1 counted as 60): 558.3 J/(mol K)
Rotational constants (GHz): 0.730, 0.220, 0.208